Proton affinities of NCC(=O)NCBr, calculated (gas phase, 298.15 K, ±0.4 kcal/mol)

ion formed: atom, proton affinity (kcal/mol)
[NH3+]CC(=O)NCBr: N, 215.0
NCC(=[OH+])NCBr: O, 212.7